## Geometry and vibrations (computed, gas phase, Å, at the energy minimum)

### C[C@H](O[C@@H]1Cc2c(/N=C/c3cccs3)ccnc2[C@H]1C)C(=O)O, C17H18N2O3S

Vibrational wavenumbers, cm⁻¹: 15, 26, 29, 38, 54, 63, 68, 100, 118, 150, 162, 190, 203, 204, 221, 239, 256, 267, 298, 312, 341, 359, 402, 435, 481, 503, 520, 528, 535, 567, 572, 592, 603, 627, 653, 677, 712, 726, 728, 744, 758, 778, 796, 834, 846, 850, 859, 862, 880, 919, 923, 960, 970, 980, 989, 1039, 1066, 1066, 1089, 1093, 1102, 1104, 1113, 1135, 1159, 1169, 1199, 1210, 1236, 1241, 1244, 1266, 1274, 1285, 1306, 1317, 1330, 1345, 1353, 1356, 1374, 1406, 1407, 1412, 1417, 1420, 1443, 1467, 1489, 1498, 1502, 1504, 1506, 1511, 1567, 1618, 1636, 1672, 1847, 2991, 3014, 3028, 3038, 3039, 3045, 3057, 3102, 3112, 3135, 3141, 3153, 3174, 3197, 3210, 3230, 3252, 3661
Zero-point energy: 204.3 kcal/mol
Entropy at 298.15 K (vibrations below 60 cm^-1 counted as 60): 640.7 J/(mol K)
Rotational constants (GHz): 0.348, 0.111, 0.086

41
C[C@H](O[C@@H]1Cc2c(/N=C/c3cccs3)ccnc2[C@H]1C)C(=O)O C17H18N2O3S
C -3.433 1.572 -0.920
C -3.677 0.734 0.321
O -3.059 -0.545 0.248
C -1.783 -0.645 0.859
C -0.629 -0.015 0.056
C 0.530 -0.868 0.479
C 1.896 -0.642 0.376
N 2.361 0.569 -0.153
C 3.333 0.531 -0.984
C 3.910 1.734 -1.537
C 4.928 1.807 -2.458
C 5.262 3.140 -2.796
C 4.488 4.047 -2.123
S 3.358 3.297 -1.083
C 2.740 -1.642 0.873
C 2.186 -2.794 1.417
N 0.870 -3.031 1.505
C 0.087 -2.066 1.035
C -1.419 -2.123 1.032
C -2.032 -2.787 2.250
C -5.178 0.520 0.525
O -5.955 1.432 0.553
O -5.551 -0.754 0.678
H -4.019 2.486 -0.858
H -3.739 1.017 -1.805
H -2.381 1.829 -1.013
H -3.321 1.261 1.212
H -1.826 -0.176 1.850
H -0.827 -0.125 -1.013
H -0.474 1.043 0.263
H 3.765 -0.412 -1.328
H 5.410 0.931 -2.869
H 6.032 3.417 -3.498
H 4.528 5.121 -2.188
H 3.812 -1.506 0.870
H 2.834 -3.566 1.811
H -1.742 -2.645 0.124
H -1.723 -2.273 3.160
H -1.702 -3.821 2.324
H -3.120 -2.771 2.197
H -4.739 -1.281 0.607

### C[C@H](O[C@@H]1Cc2c(/N=C\c3cccs3)ccnc2[C@H]1C)C(=O)O, C17H18N2O3S

Vibrational wavenumbers, cm⁻¹: 14, 20, 34, 45, 48, 52, 73, 95, 118, 132, 170, 197, 200, 219, 229, 237, 240, 272, 301, 310, 351, 355, 428, 464, 473, 488, 508, 525, 538, 574, 580, 590, 602, 634, 641, 654, 668, 712, 728, 749, 755, 774, 793, 813, 847, 847, 856, 864, 881, 924, 940, 943, 968, 972, 980, 1037, 1062, 1072, 1084, 1088, 1100, 1109, 1111, 1142, 1157, 1170, 1199, 1205, 1215, 1228, 1243, 1257, 1268, 1271, 1306, 1311, 1320, 1346, 1355, 1367, 1370, 1401, 1407, 1413, 1429, 1431, 1443, 1461, 1489, 1497, 1498, 1502, 1509, 1510, 1552, 1619, 1626, 1684, 1830, 3005, 3014, 3019, 3022, 3042, 3056, 3089, 3111, 3118, 3136, 3142, 3150, 3173, 3205, 3208, 3229, 3250, 3769
Zero-point energy: 204.2 kcal/mol
Entropy at 298.15 K (vibrations below 60 cm^-1 counted as 60): 637.9 J/(mol K)
Rotational constants (GHz): 0.368, 0.151, 0.128

41
C[C@H](O[C@@H]1Cc2c(/N=C\c3cccs3)ccnc2[C@H]1C)C(=O)O C17H18N2O3S
C -2.781 0.634 -3.316
C -2.704 0.259 -1.846
O -1.636 -0.631 -1.687
C -1.274 -0.863 -0.338
C -0.524 0.313 0.322
C 0.378 -0.400 1.284
C 1.107 0.086 2.361
N 1.018 1.425 2.764
C 1.708 2.325 2.177
C 2.683 2.224 1.098
C 3.318 3.325 0.565
C 4.230 2.999 -0.463
C 4.279 1.651 -0.692
S 3.224 0.778 0.327
C 1.876 -0.837 3.077
C 1.910 -2.159 2.658
N 1.235 -2.639 1.603
C 0.489 -1.751 0.955
C -0.329 -2.064 -0.271
C -1.030 -3.409 -0.251
C -4.019 -0.376 -1.415
O -4.214 -1.545 -1.229
O -4.980 0.564 -1.287
H -1.847 1.105 -3.613
H -2.926 -0.264 -3.914
H -3.603 1.323 -3.493
H -2.563 1.161 -1.241
H -2.169 -1.097 0.249
H 0.058 0.845 -0.438
H -1.180 1.033 0.811
H 1.565 3.345 2.529
H 3.123 4.328 0.914
H 4.822 3.719 -1.006
H 4.882 1.123 -1.412
H 2.443 -0.518 3.940
H 2.515 -2.876 3.199
H 0.330 -2.005 -1.145
H -1.690 -3.480 0.613
H -1.630 -3.533 -1.151
H -0.304 -4.216 -0.188
H -5.791 0.096 -1.052

### C[C@H](OCC1CCCC1)OC1(N(O)[Si](C)(C)C)CCCCC1, C17H35NO3Si

Vibrational wavenumbers, cm⁻¹: 16, 25, 29, 42, 58, 62, 85, 116, 127, 139, 149, 157, 161, 175, 179, 186, 198, 218, 228, 229, 240, 248, 253, 272, 292, 294, 320, 341, 355, 377, 380, 405, 442, 456, 483, 499, 529, 567, 582, 631, 651, 674, 680, 684, 691, 691, 698, 773, 781, 791, 796, 811, 836, 853, 862, 863, 867, 872, 877, 902, 911, 914, 921, 924, 932, 951, 991, 1007, 1017, 1020, 1023, 1049, 1054, 1060, 1070, 1090, 1110, 1114, 1121, 1126, 1151, 1174, 1185, 1199, 1219, 1222, 1238, 1251, 1271, 1279, 1287, 1289, 1292, 1298, 1307, 1311, 1314, 1334, 1343, 1349, 1356, 1365, 1373, 1375, 1383, 1386, 1388, 1399, 1405, 1412, 1423, 1442, 1455, 1461, 1464, 1466, 1473, 1479, 1482, 1490, 1490, 1492, 1495, 1498, 1502, 1507, 1510, 1510, 1524, 1532, 3017, 3018, 3025, 3025, 3027, 3035, 3038, 3038, 3044, 3047, 3049, 3051, 3052, 3054, 3062, 3066, 3074, 3078, 3082, 3087, 3094, 3099, 3102, 3106, 3107, 3107, 3109, 3113, 3116, 3118, 3124, 3131, 3134, 3145, 3615
Zero-point energy: 319.7 kcal/mol
Entropy at 298.15 K (vibrations below 60 cm^-1 counted as 60): 707.0 J/(mol K)
Rotational constants (GHz): 0.376, 0.177, 0.168

57
C[C@H](OCC1CCCC1)OC1(N(O)[Si](C)(C)C)CCCCC1 C17H35NO3Si
C 0.606 -3.178 1.333
C 0.252 -1.907 0.588
O 1.357 -1.368 -0.139
C 2.456 -0.949 0.667
C 3.654 -0.655 -0.220
C 4.780 -0.046 0.649
C 4.832 1.460 0.301
C 3.564 1.731 -0.513
C 3.371 0.423 -1.274
O -0.246 -0.993 1.510
C -1.271 -0.056 1.054
N -1.129 0.284 -0.320
O 0.038 1.084 -0.562
Si -1.809 -0.047 -1.891
C -2.550 1.524 -2.563
C -3.106 -1.392 -1.852
C -0.441 -0.611 -3.027
C -1.084 1.151 1.970
C -2.206 2.165 1.789
C -3.562 1.529 2.070
C -3.784 0.310 1.181
C -2.636 -0.688 1.314
H -0.314 -3.664 1.651
H 1.193 -2.961 2.222
H 1.160 -3.853 0.684
H -0.477 -2.118 -0.195
H 2.169 -0.065 1.246
H 2.730 -1.731 1.378
H 3.962 -1.590 -0.689
H 5.736 -0.528 0.449
H 4.567 -0.200 1.709
H 4.911 2.089 1.186
H 5.706 1.664 -0.319
H 2.712 1.914 0.146
H 3.658 2.597 -1.167
H 4.123 0.353 -2.063
H 2.398 0.314 -1.750
H 0.735 0.408 -0.599
H -2.853 1.402 -3.605
H -3.426 1.834 -1.991
H -1.815 2.329 -2.517
H -3.988 -1.141 -1.264
H -2.708 -2.341 -1.492
H -3.432 -1.550 -2.883
H -0.863 -0.964 -3.970
H 0.244 0.206 -3.253
H 0.140 -1.424 -2.589
H -1.075 0.776 2.995
H -0.113 1.596 1.769
H -2.181 2.545 0.765
H -2.041 3.016 2.452
H -4.365 2.252 1.919
H -3.602 1.221 3.120
H -3.874 0.642 0.144
H -4.724 -0.184 1.437
H -2.780 -1.553 0.668
H -2.596 -1.061 2.339

### C[C@H](OC[C@H]1CCCCN[C@@H]([Si](C)(C)C)S1)c1ccncc1N, C17H31N3OSSi

Vibrational wavenumbers, cm⁻¹: 16, 25, 32, 44, 67, 74, 81, 103, 125, 135, 141, 153, 159, 166, 173, 178, 180, 194, 208, 218, 227, 235, 238, 258, 267, 287, 314, 334, 340, 363, 381, 391, 416, 423, 432, 480, 488, 532, 556, 595, 610, 622, 626, 634, 674, 681, 685, 697, 699, 713, 741, 755, 764, 772, 780, 796, 834, 838, 855, 860, 865, 868, 885, 889, 915, 921, 969, 975, 1012, 1020, 1041, 1069, 1081, 1083, 1087, 1091, 1106, 1119, 1124, 1139, 1159, 1168, 1191, 1222, 1226, 1238, 1254, 1266, 1273, 1283, 1286, 1288, 1292, 1307, 1318, 1327, 1342, 1346, 1363, 1367, 1385, 1390, 1398, 1404, 1408, 1413, 1455, 1460, 1460, 1461, 1467, 1470, 1479, 1482, 1489, 1493, 1497, 1499, 1501, 1508, 1509, 1531, 1615, 1641, 1664, 3006, 3023, 3025, 3025, 3026, 3027, 3027, 3027, 3043, 3048, 3050, 3066, 3074, 3080, 3088, 3092, 3101, 3102, 3105, 3108, 3112, 3122, 3125, 3131, 3140, 3142, 3164, 3186, 3534, 3557, 3650
Zero-point energy: 292.4 kcal/mol
Entropy at 298.15 K (vibrations below 60 cm^-1 counted as 60): 724.1 J/(mol K)
Rotational constants (GHz): 0.361, 0.140, 0.131

54
C[C@H](OC[C@H]1CCCCN[C@@H]([Si](C)(C)C)S1)c1ccncc1N C17H31N3OSSi
C 3.255 -3.573 0.570
C 2.194 -2.500 0.403
O 1.055 -3.104 -0.215
C -0.190 -2.576 0.226
C -0.499 -1.192 -0.341
C -0.632 -1.214 -1.860
C -1.034 0.123 -2.475
C -0.164 1.297 -2.005
C -0.960 2.446 -1.376
N -1.979 2.115 -0.385
C -1.636 1.237 0.722
Si -2.588 1.829 2.260
C -2.115 0.807 3.749
C -2.123 3.612 2.546
C -4.413 1.668 1.905
S -1.979 -0.556 0.509
C 2.713 -1.322 -0.389
C 2.996 -0.114 0.239
C 3.495 0.956 -0.490
N 3.719 0.888 -1.805
C 3.449 -0.264 -2.410
C 2.953 -1.405 -1.767
N 2.756 -2.586 -2.475
H 2.851 -4.403 1.145
H 3.585 -3.939 -0.400
H 4.116 -3.160 1.093
H 1.894 -2.136 1.392
H -0.946 -3.292 -0.098
H -0.201 -2.533 1.319
H 0.306 -0.523 -0.040
H 0.328 -1.532 -2.273
H -1.366 -1.978 -2.133
H -0.999 0.033 -3.561
H -2.077 0.315 -2.217
H 0.407 1.713 -2.838
H 0.589 0.953 -1.295
H -1.478 3.000 -2.161
H -0.258 3.145 -0.917
H -2.834 1.799 -0.820
H -0.566 1.336 0.933
H -1.040 0.859 3.933
H -2.621 1.176 4.643
H -2.380 -0.241 3.612
H -2.357 4.215 1.669
H -1.055 3.711 2.751
H -2.663 4.021 3.402
H -4.690 2.239 1.018
H -4.694 0.626 1.743
H -5.004 2.048 2.741
H 2.819 -0.008 1.303
H 3.717 1.900 -0.010
H 3.635 -0.302 -3.478
H 2.707 -2.464 -3.473
H 2.002 -3.153 -2.116

### C[C@H](OC[C@@H]1CCCCN[C@H]([Si](C)(C)C)S1)c1ccncc1N, C17H31N3OSSi

Vibrational wavenumbers, cm⁻¹: 11, 22, 31, 48, 58, 68, 79, 98, 131, 134, 145, 149, 154, 165, 173, 180, 184, 191, 208, 213, 222, 230, 248, 255, 270, 290, 310, 317, 339, 376, 387, 395, 409, 412, 426, 468, 499, 523, 582, 602, 610, 617, 631, 654, 671, 681, 696, 701, 716, 723, 752, 759, 766, 780, 789, 808, 836, 838, 864, 864, 867, 876, 891, 910, 922, 948, 953, 967, 1006, 1015, 1026, 1045, 1083, 1092, 1100, 1110, 1117, 1134, 1136, 1150, 1162, 1172, 1202, 1223, 1231, 1242, 1258, 1266, 1271, 1281, 1283, 1285, 1291, 1293, 1309, 1334, 1341, 1346, 1358, 1372, 1386, 1389, 1399, 1407, 1411, 1428, 1456, 1461, 1462, 1463, 1467, 1472, 1475, 1480, 1481, 1490, 1494, 1500, 1508, 1510, 1518, 1532, 1615, 1641, 1660, 2967, 2981, 2990, 3008, 3020, 3024, 3027, 3027, 3029, 3039, 3039, 3046, 3050, 3052, 3080, 3087, 3094, 3104, 3107, 3111, 3112, 3118, 3119, 3132, 3140, 3142, 3168, 3188, 3522, 3536, 3641
Zero-point energy: 292.2 kcal/mol
Entropy at 298.15 K (vibrations below 60 cm^-1 counted as 60): 727.2 J/(mol K)
Rotational constants (GHz): 0.322, 0.140, 0.111

54
C[C@H](OC[C@@H]1CCCCN[C@H]([Si](C)(C)C)S1)c1ccncc1N C17H31N3OSSi
C -0.274 3.900 2.431
C -0.732 3.433 1.063
O -0.867 2.015 1.125
C -1.558 1.483 0.010
C -1.591 -0.031 0.127
C -2.298 -0.477 1.407
C -2.683 -1.963 1.461
C -1.790 -2.836 2.346
C -0.282 -2.700 2.158
N 0.302 -3.119 0.892
C -0.031 -2.377 -0.327
Si 1.183 -2.878 -1.699
C 2.855 -2.145 -1.327
C 0.522 -2.263 -3.331
C 1.292 -4.746 -1.718
S 0.131 -0.590 -0.108
C 0.216 3.862 -0.033
C -0.144 4.870 -0.920
C 0.746 5.297 -1.895
N 1.963 4.764 -2.039
C 2.305 3.792 -1.201
C 1.489 3.294 -0.177
N 1.969 2.317 0.687
H -0.236 4.988 2.453
H -0.971 3.553 3.191
H 0.718 3.514 2.653
H -1.717 3.863 0.844
H -2.586 1.867 0.002
H -1.070 1.781 -0.923
H -2.153 -0.400 -0.735
H -3.210 0.124 1.467
H -1.695 -0.197 2.271
H -3.700 -2.046 1.849
H -2.727 -2.367 0.448
H -2.078 -3.884 2.220
H -2.001 -2.585 3.391
H 0.212 -3.287 2.934
H 0.017 -1.664 2.320
H 0.147 -4.107 0.734
H -1.056 -2.533 -0.688
H 3.186 -2.441 -0.332
H 2.825 -1.055 -1.368
H 3.597 -2.487 -2.050
H 1.199 -2.525 -4.146
H -0.452 -2.701 -3.557
H 0.412 -1.179 -3.319
H 1.738 -5.127 -0.798
H 0.310 -5.206 -1.841
H 1.916 -5.079 -2.549
H -1.124 5.324 -0.847
H 0.478 6.084 -2.586
H 3.296 3.369 -1.333
H 2.750 1.799 0.318
H 1.253 1.700 1.043

### C[C@H](OC/C=N\O)Oc1ncn[nH]1, C6H10N4O3

Vibrational wavenumbers, cm⁻¹: 48, 60, 70, 74, 115, 166, 223, 240, 263, 300, 329, 348, 402, 462, 488, 499, 528, 582, 680, 690, 739, 779, 846, 886, 899, 914, 926, 974, 1006, 1055, 1068, 1105, 1111, 1122, 1180, 1192, 1229, 1296, 1302, 1320, 1327, 1365, 1396, 1403, 1421, 1447, 1455, 1493, 1496, 1502, 1554, 1612, 1713, 3061, 3064, 3086, 3117, 3153, 3156, 3188, 3274, 3684, 3835
Zero-point energy: 113.4 kcal/mol
Entropy at 298.15 K (vibrations below 60 cm^-1 counted as 60): 466.2 J/(mol K)
Rotational constants (GHz): 1.087, 0.788, 0.539

23
C[C@H](OC/C=N\O)Oc1ncn[nH]1 C6H10N4O3
C -2.087 -0.717 2.129
C -0.911 -0.185 1.364
O -1.006 1.200 1.318
C 0.070 1.823 0.625
C -0.280 1.981 -0.825
N 0.489 1.812 -1.828
O 1.790 1.478 -1.424
O -0.985 -0.716 0.019
C 0.150 -1.185 -0.499
N 1.244 -1.566 0.119
C 2.041 -1.938 -0.927
N 1.507 -1.817 -2.123
N 0.268 -1.334 -1.825
H -2.032 -1.801 2.184
H -2.084 -0.303 3.134
H -3.006 -0.427 1.626
H 0.049 -0.498 1.776
H 0.995 1.258 0.740
H 0.203 2.805 1.079
H -1.300 2.245 -1.073
H 2.212 1.243 -2.254
H 3.040 -2.312 -0.792
H -0.369 -1.046 -2.544